# Calculated proton affinities (gas phase, 298.15 K, from a machine-learned potential, ±2 kJ/mol)

## O=CC1CCN(C(=O)O)CC1

ion formed: atom, proton affinity (kJ/mol)
O=CC1CCN(C(O)=[OH+])CC1: O, 870
O=CC1CCN(C(=O)[OH2+])CC1: O, 776

## O=CC1CCN(C(F)(F)F)CC1

O=CC1CC[NH+](C(F)(F)F)CC1: N, 871

## O=CC1CCN(C2CC2)CC1

O=CC1CC[NH+](C2CC2)CC1: N, 962

## O=CC1CCN(C=O)CC1

O=CC1CCN(C=[OH+])CC1: O, 888
O=CN1CCC(C=[OH+])CC1: O, 778

## O=CC1CCN(Cl)CC1

O=CC1CC[NH+](Cl)CC1: N, 884

## O=CN1CCC(Br)CC1

[OH+]=CN1CCC(Br)CC1: O, 892